# Reaction enthalpies from bond strengths (computed, isolated molecules, 298.15 K, bond dissociation enthalpies in kJ/mol, ±2 kJ/mol)

CC(C)CCC(C)CO + BrBr (bromine) → CBr (bromomethane) + CC(Br)CCC(C)CO: ΔH -33 kJ/mol
  broken: C-C in CC(C)CCC(C)CO 368, Br-Br in BrBr (bromine) 192
  formed: C-Br in CBr (bromomethane) 294, C-Br in CC(Br)CCC(C)CO 299